# Computed conformers (isolated molecules, atoms numbered as in the SMILES, hydrogens last, machine-learned potential, ±0.1 kcal/mol)

## C=CO[C@H](/C=C/C(=C)C)C1CC1

conformer	shape	ΔE (kcal/mol)
1	C1-C2-O3-C4 7°; C2-O3-C4-C5 -81°; O3-C4-C5-C6 -7°; C5-C6-C7-C8 -180°; O3-C4-C10-C11 -82°	0.00
2	C1-C2-O3-C4 7°; C2-O3-C4-C5 -79°; O3-C4-C5-C6 -13°; C5-C6-C7-C8 -178°; O3-C4-C10-C11 152°	0.56
3	C1-C2-O3-C4 7°; C2-O3-C4-C5 -81°; O3-C4-C5-C6 -8°; C5-C6-C7-C8 180°; O3-C4-C10-C11 36°	0.63
4	C1-C2-O3-C4 -10°; C2-O3-C4-C5 -145°; O3-C4-C5-C6 1°; C5-C6-C7-C8 179°; O3-C4-C10-C11 47°	1.64
5	C1-C2-O3-C4 -1°; C2-O3-C4-C5 -144°; O3-C4-C5-C6 0°; C5-C6-C7-C8 179°; O3-C4-C10-C11 -161°	1.94

## C=CO[C@H](/C=C\C(=C)C)C1CC1

conformer	shape	ΔE (kcal/mol)
1	C1-C2-O3-C4 -1°; C2-O3-C4-C5 -157°; O3-C4-C5-C6 150°; C5-C6-C7-C8 173°; O3-C4-C10-C11 156°	0.00
2	C1-C2-O3-C4 3°; C2-O3-C4-C5 -75°; O3-C4-C5-C6 133°; C5-C6-C7-C8 -174°; O3-C4-C10-C11 -74°	0.14
3	C1-C2-O3-C4 2°; C2-O3-C4-C5 -73°; O3-C4-C5-C6 157°; C5-C6-C7-C8 -62°; O3-C4-C10-C11 -148°	0.38
4	C1-C2-O3-C4 -7°; C2-O3-C4-C5 -147°; O3-C4-C5-C6 104°; C5-C6-C7-C8 -46°; O3-C4-C10-C11 -25°	0.76
5	C1-C2-O3-C4 -10°; C2-O3-C4-C5 -144°; O3-C4-C5-C6 141°; C5-C6-C7-C8 178°; O3-C4-C10-C11 43°	0.99